**Electron affinities of radicals (computed, gas phase, 298.15 K, ±0.02 eV)**

radical: anion; electron affinity (eV)
[NH]C=CC(=O)OCC1CC1: [NH-]C=CC(=O)OCC1CC1; 2.356
Fc1ncc([N]C2CCCC2Cl)nn1: Fc1ncc([N-]C2CCCC2Cl)nn1; 3.028